## Reaction enthalpies from bond strengths (calculated, gas phase, 298.15 K, bond dissociation enthalpies in kcal/mol, ±0.5 kcal/mol)

O=CCOC(=O)O + water, O → O=CCOO + formic acid, O=CO
Broken: O-C in O=CCOC(=O)O 101.1, O-H in water, O 118.6
Formed: O-O in O=CCOO 45.5, C-H in formic acid, O=CO 98.4
ΔH = 219.7 - 143.9 = 75.8 kcal/mol

C=CC(C)CN + chloromethane, CCl → CC(C)CN + vinyl chloride, C=CCl
Broken: C-C in C=CC(C)CN 100.2, C-Cl in chloromethane, CCl 83.6
Formed: C-C in CC(C)CN 88.7, C-Cl in vinyl chloride, C=CCl 94.6
ΔH = 183.8 - 183.3 = 0.5 kcal/mol

N=CCCC(=O)O + chloromethane, CCl → COC(=O)CCC=N + hydrogen chloride, Cl
Broken: O-H in N=CCCC(=O)O 109.8, C-Cl in chloromethane, CCl 83.6
Formed: O-C in COC(=O)CCC=N 87.8, H-Cl in hydrogen chloride, Cl 103.0
ΔH = 193.4 - 190.8 = 2.6 kcal/mol

CC(F)CCC(F)(F)F + hydrogen sulfide, S → FC(F)(F)CS + CC(C)F
Broken: C-C in CC(F)CCC(F)(F)F 94.4, S-H in hydrogen sulfide, S 90.9
Formed: C-S in FC(F)(F)CS 75.4, C-H in CC(C)F 103.2
ΔH = 185.3 - 178.6 = 6.7 kcal/mol

OCc1ccnc(F)n1 + chloromethane, CCl → methane, C + OCc1cc(Cl)nc(F)n1
Broken: H-C in OCc1ccnc(F)n1 108.8, C-Cl in chloromethane, CCl 83.6
Formed: H-C in methane, C 104.7, C-Cl in OCc1cc(Cl)nc(F)n1 93.1
ΔH = 192.4 - 197.8 = -5.4 kcal/mol